Conformers, computed (gas phase, atoms numbered as in the SMILES, hydrogens last, from a machine-learned potential, ±0.004 eV):

COCCCC[N+](=O)[O-]

conformer: shape | relative energy (eV)
1: C1-O2-C3-C4 179°; O2-C3-C4-C5 53°; C3-C4-C5-C6 56°; C4-C5-C6-N7 58°; C5-C6-N7-O8 -110° | 0.000
2: C1-O2-C3-C4 -178°; O2-C3-C4-C5 -70°; C3-C4-C5-C6 68°; C4-C5-C6-N7 174°; C5-C6-N7-O8 -94° | 0.043
3: C1-O2-C3-C4 -177°; O2-C3-C4-C5 -60°; C3-C4-C5-C6 81°; C4-C5-C6-N7 65°; C5-C6-N7-O8 -151° | 0.044
4: C1-O2-C3-C4 -179°; O2-C3-C4-C5 -61°; C3-C4-C5-C6 -176°; C4-C5-C6-N7 -61°; C5-C6-N7-O8 112° | 0.045
5: C1-O2-C3-C4 -179°; O2-C3-C4-C5 63°; C3-C4-C5-C6 -179°; C4-C5-C6-N7 -178°; C5-C6-N7-O8 88° | 0.051

OCC[C@@H](Cc1ccccc1)c1ccccc1

1: H18-O1-C2-C3 -58°; O1-C2-C3-C4 78°; C2-C3-C4-C5 173°; C3-C4-C5-C6 -175°; C4-C5-C6-C7 -99° | 0.000
2: H18-O1-C2-C3 -62°; O1-C2-C3-C4 -60°; C2-C3-C4-C5 171°; C3-C4-C5-C6 -65°; C4-C5-C6-C7 108° | 0.013
3: H18-O1-C2-C3 -176°; O1-C2-C3-C4 -177°; C2-C3-C4-C5 177°; C3-C4-C5-C6 -172°; C4-C5-C6-C7 87° | 0.016
4: H18-O1-C2-C3 -59°; O1-C2-C3-C4 78°; C2-C3-C4-C5 174°; C3-C4-C5-C6 -64°; C4-C5-C6-C7 -74° | 0.021
5: H18-O1-C2-C3 63°; O1-C2-C3-C4 56°; C2-C3-C4-C5 68°; C3-C4-C5-C6 -173°; C4-C5-C6-C7 83° | 0.038